Computed bond lengths and angles (gas phase, atoms numbered as in the SMILES, hydrogens last)

CC(C)(C)N1CCN(CN)CC1

| bond | length (Å) |
| --- | --- |
| C1-C2 | 1.528 |
| C2-C3 | 1.529 |
| C2-C4 | 1.533 |
| C2-N5 | 1.483 |
| N5-C6 | 1.458 |
| C6-C7 | 1.516 |
| C7-N8 | 1.453 |
| N8-C9 | 1.460 |
| C9-N10 | 1.443 |
| N8-C11 | 1.454 |
| C11-C12 | 1.516 |
| C12-N5 | 1.458 |

| angle | value (degrees) |
| --- | --- |
| C1-C2-C3 | 107.4 |
| C1-C2-C4 | 109.1 |
| C1-C2-N5 | 108.8 |
| C3-C2-C4 | 109.2 |
| C3-C2-N5 | 108.7 |
| C4-C2-N5 | 113.4 |
| C2-N5-C6 | 114.4 |
| C2-N5-C12 | 114.7 |
| C6-N5-C12 | 108.3 |
| N5-C6-C7 | 110.2 |
| C6-C7-N8 | 110.5 |
| C7-N8-C9 | 112.0 |
| C7-N8-C11 | 108.8 |
| C9-N8-C11 | 110.4 |

CC(C)(C)N1CCN(CO)CC1

| bond | length (Å) |
| --- | --- |
| C1-C2 | 1.529 |
| C2-C3 | 1.529 |
| C2-C4 | 1.533 |
| C2-N5 | 1.483 |
| N5-C6 | 1.459 |
| C6-C7 | 1.515 |
| C7-N8 | 1.457 |
| N8-C9 | 1.443 |
| C9-O10 | 1.406 |
| N8-C11 | 1.454 |
| C11-C12 | 1.517 |
| C12-N5 | 1.458 |

| angle | value (degrees) |
| --- | --- |
| C1-C2-C3 | 107.4 |
| C1-C2-C4 | 109.2 |
| C1-C2-N5 | 108.7 |
| C3-C2-C4 | 109.1 |
| C3-C2-N5 | 108.8 |
| C4-C2-N5 | 113.4 |
| C2-N5-C6 | 114.5 |
| C2-N5-C12 | 114.3 |
| C6-N5-C12 | 108.5 |
| N5-C6-C7 | 110.2 |
| C6-C7-N8 | 110.3 |
| C7-N8-C9 | 111.7 |
| C7-N8-C11 | 109.3 |
| C9-N8-C11 | 111.8 |

CC(C)(C)N1CCN(Cl)CC1

| bond | length (Å) |
| --- | --- |
| C1-C2 | 1.528 |
| C2-C3 | 1.532 |
| C2-C4 | 1.528 |
| C2-N5 | 1.483 |
| N5-C6 | 1.458 |
| C6-C7 | 1.518 |
| C7-N8 | 1.462 |
| N8-Cl9 | 1.746 |
| N8-C10 | 1.462 |
| C10-C11 | 1.518 |
| C11-N5 | 1.458 |

| angle | value (degrees) |
| --- | --- |
| C1-C2-C3 | 109.3 |
| C1-C2-C4 | 107.4 |
| C1-C2-N5 | 108.7 |
| C3-C2-C4 | 109.3 |
| C3-C2-N5 | 113.4 |
| C4-C2-N5 | 108.7 |
| C2-N5-C6 | 114.5 |
| C2-N5-C11 | 114.5 |
| C6-N5-C11 | 108.3 |
| N5-C6-C7 | 110.1 |
| C6-C7-N8 | 108.1 |
| C7-N8-Cl9 | 108.3 |
| C7-N8-C10 | 109.3 |
| Cl9-N8-C10 | 108.3 |

CC(C)N1CCN(C(C)C)CC1

| bond | length (Å) |
| --- | --- |
| C1-C2 | 1.530 |
| C2-C3 | 1.521 |
| C2-N4 | 1.467 |
| N4-C5 | 1.455 |
| C5-C6 | 1.517 |
| C6-N7 | 1.454 |
| N7-C8 | 1.467 |
| C8-C9 | 1.530 |
| C8-C10 | 1.521 |
| N7-C11 | 1.455 |
| C11-C12 | 1.517 |
| C12-N4 | 1.454 |

| angle | value (degrees) |
| --- | --- |
| C1-C2-C3 | 110.7 |
| C1-C2-N4 | 114.9 |
| C3-C2-N4 | 110.5 |
| C2-N4-C5 | 114.7 |
| C2-N4-C12 | 112.9 |
| C5-N4-C12 | 109.4 |
| N4-C5-C6 | 109.6 |
| C5-C6-N7 | 109.8 |
| C6-N7-C8 | 112.9 |
| C6-N7-C11 | 109.4 |
| C8-N7-C11 | 114.7 |
| N7-C8-C9 | 114.9 |
| N7-C8-C10 | 110.5 |
| C9-C8-C10 | 110.7 |